Acidities, computed (isolated molecules, 298.15 K, from a machine-learned potential, ±2 kJ/mol)

**Fc1cc(S)ccn1**

ion formed	atom	deprotonation enthalpy (kJ/mol)
Fc1cc([S-])ccn1	S	1368.8

**N#Cc1cc(C(=O)O)ccn1**

ion formed	atom	deprotonation enthalpy (kJ/mol)
N#Cc1cc(C(=O)[O-])ccn1	O	1355.6

**N#Cc1cc(C(N)=O)ccn1**

ion formed	atom	deprotonation enthalpy (kJ/mol)
N#Cc1cc(C([NH-])=O)ccn1	N	1414.3